Reaction thermochemistry, calculated (gas phase, 298.15 K, ±3 kJ/mol)

reaction,type,reaction enthalpy (kJ/mol),ΔG (kJ/mol),log10 K
CN=C(CCCO)OC → CN=C(CCC=O)OC + [H][H] (hydrogen),loss of hydrogen from the alcohol,75,37,-6.5
CN=C(CCCO)OC → C=CCC(=NC)OC + O (water),loss of water,43,-6,1.0
CS(=O)(=O)CC(=O)c1cccc(C#N)c1 + C (methane) → CCS(C)(=O)=O + N#Cc1cccc(C=O)c1,exchange of groups with methane,25,12,-2.0
CS(=O)(=O)CC(=O)c1cccc(C#N)c1 + ClCl (chlorine) → CS(=O)(=O)CC(=O)c1cccc(C#N)c1Cl + Cl (hydrogen chloride),chlorination of the aromatic ring,-99,-97,16.9
N#Cc1cc(C=O)n[nH]1 + ClCl (chlorine) → N#Cc1[nH]nc(C=O)c1Cl + Cl (hydrogen chloride),chlorination of the aromatic ring,-94,-93,16.2
N#Cc1cc(C=O)n[nH]1 + O[N+](=O)[O-] (nitric acid) → N#Cc1[nH]nc(C=O)c1[N+](=O)[O-] + O (water),nitration of the aromatic ring with nitric acid,-69,-65,11.3
COc1cccc(S(=O)(=O)NCCO)c1 + O[N+](=O)[O-] (nitric acid) → COc1cc([N+](=O)[O-])cc(S(=O)(=O)NCCO)c1 + O (water),nitration of the aromatic ring with nitric acid,-121,-111,19.5
COc1cccc(S(=O)(=O)NCCO)c1 → COc1cccc(S(=O)(=O)NCC=O)c1 + [H][H] (hydrogen),loss of hydrogen from the alcohol,80,44,-7.8
CN(C)C=CC[N+](=O)[O-] + Cl (hydrogen chloride) → CN(C)C(Cl)CC[N+](=O)[O-],addition of hydrogen chloride to the C=C bond,-64,-15,2.6
CN(C)C=CC[N+](=O)[O-] + O (water) → CN(C)CC(O)C[N+](=O)[O-],addition of water to the C=C bond,-27,23,-4.1
CSCC(C)(C)CN + OO (hydrogen peroxide) → CS(=O)CC(C)(C)CN + O (water),oxidation of the sulfur atom with hydrogen peroxide,-218,-211,37.0
CSCC(C)(C)CN + ClCl (chlorine) → CSCC(C)(C)C(N)Cl + Cl (hydrogen chloride),chlorination of a saturated carbon,-146,-142,24.8
COC(=O)c1coc(-c2ccccc2)n1 + ClCl (chlorine) → O=C(OCCl)c1coc(-c2ccccc2)n1 + Cl (hydrogen chloride),chlorination of a saturated carbon,-117,-113,19.8
COC(=O)c1coc(-c2ccccc2)n1 + ClCl (chlorine) → COC(=O)c1nc(-c2ccccc2)oc1Cl + Cl (hydrogen chloride),chlorination of the aromatic ring,-102,-100,17.5
C=CC(=C)S(C)=O + C=C (ethylene) → CS(=O)C1=CCCCC1,Diels-Alder reaction with ethylene,-179,-122,21.3
C=CC(=C)S(C)=O + O (water) → C=C(CCO)S(C)=O,addition of water to the C=C bond,-40,10,-1.8